# Computed geometry (gas phase, Å, at the energy minimum)

15
C4H9NO
H -1.1666 1.8580 -0.8727
C -0.7220 1.0702 -1.4925
C 0.8909 0.8468 0.3543
H 0.7341 1.9112 0.4794
H -1.5237 0.4809 -1.9339
H -1.1708 0.4271 0.9755
C -0.0412 -1.4640 1.1239
H 0.1119 -1.4841 2.2024
H 1.0836 -1.7322 -0.3913
C -0.2508 -0.0479 0.6501
H -0.1532 1.5386 -2.2936
H 1.8989 0.4907 0.5061
O 1.0960 -2.0409 0.5236
H -0.9391 -2.0495 0.8982
N 0.1521 0.1951 -0.7296
SMILES: C[N@@]1C[C@@H]1CO

33
C10H19ClN2O
H 0.9365 3.5320 -0.1768
H -1.5518 -2.9188 -2.2889
C 0.2737 1.0646 -0.8115
N 0.4904 1.6171 0.5269
H -1.2764 -3.1114 0.3774
H -1.3633 -0.8719 1.1191
C -0.5966 -1.0234 0.3592
C 1.3783 2.7727 0.4666
C 0.7682 -0.8139 0.9935
H -2.6378 -1.9408 -1.3013
H 0.9289 -1.5068 1.8218
H -0.0195 1.8937 -1.4583
H 0.1326 -0.0648 3.4229
H 1.2068 0.6499 -1.2128
H 1.5098 3.1907 1.4604
C -0.9768 -0.8169 -2.0713
C -1.5897 -2.1150 -1.5525
H 0.1883 -2.8197 -0.5617
H 0.2073 -1.8140 -3.3969
H 2.3646 2.5051 0.0641
H -1.6433 -0.3100 -2.7772
H -1.7673 0.5235 -0.6052
C 0.9574 0.6171 1.5047
H 0.7303 -0.3106 -3.1013
O -1.1141 1.2523 2.5539
C -0.8195 0.0094 -0.7819
H 1.5373 -1.0309 0.2494
Cl 1.0431 2.0358 3.8817
C 0.1570 0.8297 2.8090
H 2.0167 0.7688 1.7264
H -1.0192 1.7404 1.7100
C -0.7817 -2.4050 -0.2876
N 0.3296 -1.1288 -2.6617
SMILES: CN1C[C@@H]2[C@@H](CC[C@@H]2N)C[C@@H]1[C@H](O)Cl